Calculated geometry (isolated molecules, Å, at the energy minimum)

43
C15H19N7O2
H -0.9580 -2.1654 -2.5491
C -1.4055 -3.5727 -0.2634
C -2.3058 3.6836 -0.9160
C 2.7462 1.1126 -0.7222
N -1.4784 -4.5395 0.6484
C -0.3108 -5.0736 1.0172
H -0.9979 1.5372 -1.5349
H 0.0042 -2.5736 2.7064
C -0.2034 -3.1242 -0.8044
C 0.7181 -0.1473 -0.4317
H -2.8453 3.1171 -1.6661
N -0.3462 -0.6509 -1.2931
C -0.4815 -1.6019 2.7450
C 2.0909 -0.2022 -1.1150
H 3.1557 1.0387 0.2916
H -1.5311 -1.7060 2.9930
H 1.8020 2.9349 -0.4033
H 0.0293 -0.9730 3.4694
O -0.4510 -0.9863 1.4493
C 0.7768 -0.8251 0.9382
H -1.2187 -0.6023 -0.7789
C 0.5060 1.3847 -0.1456
H 3.5445 1.4023 -1.4023
N 0.8984 -4.7421 0.5734
C -0.1658 -2.0058 -1.8169
H -2.4268 6.5548 0.5706
H 0.7774 -2.0427 -2.3603
H 1.9184 -3.4864 -0.7029
H 0.5376 1.5628 0.9329
N 1.6199 2.0339 -0.8270
H 2.6717 -1.0696 -0.8126
C -0.9595 5.0247 0.9298
C -1.1696 3.1258 -0.2881
N -2.7497 4.8887 -0.6239
H -0.4132 5.5791 1.6812
N -0.7770 1.8435 -0.5989
O 1.7874 -1.1318 1.5176
N -0.4878 3.8055 0.6274
C -2.0698 5.5672 0.3181
H -0.3552 -5.8630 1.7554
H 1.9348 -0.2105 -2.1926
C 0.9366 -3.7645 -0.3367
H -2.3478 -3.1365 -0.5790

Structure: COC(=O)[C@]1(NCc2cncnc2)CCN[C@H]1Nc1cnccn1

45
C13H22ClN3O6
H 1.9688 0.6049 4.1121
C 0.9993 -0.9366 0.3795
C 0.7277 -0.7348 -1.9612
H 0.2686 -1.6247 2.8909
H -1.3351 -1.6767 -5.2583
H -0.3308 3.4721 2.3417
C 1.1676 -0.1291 1.6417
H 2.2440 0.6170 -2.6954
H -2.3216 -1.5830 -3.0482
H 0.7884 2.1233 0.3356
C 0.1219 1.0105 1.8677
N 0.1549 2.4664 3.9199
C -0.0090 1.0968 3.4317
O 0.8444 -2.1258 0.3324
H -3.6893 -0.1306 0.9214
H -1.1396 0.0191 -1.8769
H 2.1286 0.3890 1.5619
H 1.1826 -1.7242 -2.0287
C -1.2333 -1.6260 -3.1077
H 2.4705 -0.9726 -4.3925
H -2.5988 -1.3278 0.1851
N 0.6703 2.2502 1.3364
H -0.9393 -2.6734 -3.0122
C -2.9466 -0.8981 1.1216
O -0.3435 3.2678 1.3929
C 1.1386 -0.9696 2.9097
C 1.2846 0.2151 -3.0194
H 2.0256 -1.5913 3.0086
N -0.7030 -0.8911 -1.9729
H -0.1384 2.5210 4.8855
H -3.3497 -1.6640 1.7738
C -1.1851 0.6331 1.1678
H 0.7127 -0.2967 4.9597
O 1.0824 -0.1342 -0.7056
Cl 1.5966 0.7965 -5.6464
C 1.0105 0.0925 3.9874
H 0.6018 1.0574 -3.1319
H -1.0128 0.7778 3.7025
C 1.5021 -0.4846 -4.3549
O -1.8330 -0.3368 1.8325
H -0.9635 -0.0730 -4.6146
H 1.1337 2.7244 3.8851
O 0.5867 -1.4570 -4.6866
O -1.5490 1.0697 0.1086
C -0.7916 -1.1432 -4.4801

Structure: COC(=O)[C@]1(NO)[C@H](C(=O)O[C@@H]2C[C@H](Cl)OCCN2)CC[C@H]1N

45
C13H22ClN3O6
H -1.5850 3.1028 1.2902
H -3.5538 2.9697 -2.1689
Cl -1.7999 5.1343 -1.7764
C 3.5669 -1.2094 0.6004
C -0.0746 -2.0115 -0.0880
C 0.9228 0.7086 0.0877
H -0.8532 1.1419 -1.8251
H -1.4731 -3.0601 -2.0556
H 0.7185 -0.1187 2.0261
H 4.2855 -0.7701 -0.0891
C -1.1662 3.5948 0.4113
H 2.2169 -3.8245 -0.9962
O 1.3477 0.7120 -1.0471
O -3.5194 3.7585 -0.2652
H 0.3675 2.9451 -0.9932
N 1.3136 -2.6044 1.8536
H 3.7636 -3.4922 -0.6036
H 1.5096 -3.5410 1.5142
H -1.2615 -4.7020 -1.3823
H -2.2027 -3.4722 -0.4927
H -2.4853 5.2665 0.4419
C 1.3365 -0.2843 1.1473
H 0.1642 -2.3854 3.3491
C -3.6508 2.6357 -1.1341
O 0.0711 1.6175 0.5651
C -1.3547 -3.6478 -1.1491
O -0.1383 -3.2919 -0.4804
H -2.6611 1.2174 0.1682
O 0.0100 -2.6924 2.4536
C 2.4812 -1.9715 -0.1666
C 2.8466 -0.1405 1.4468
C -2.3020 4.4046 -0.1920
H 3.0171 -0.3204 2.5048
H -4.6674 2.2889 -0.9592
C 1.2102 -1.7407 0.6826
O -0.9309 -1.1996 -0.3313
H 3.1937 0.8660 1.2204
H -0.4065 4.2904 0.7649
H -2.9895 0.6506 -1.4570
H 2.3117 -1.4785 -1.1252
C -2.6593 1.5168 -0.8847
H 4.0972 -1.9094 1.2451
N -1.3394 1.8936 -1.3620
N 2.8054 -3.3903 -0.2977
C -0.4829 2.5432 -0.4505

Structure: COC(=O)[C@]1(NO)[C@H](C(=O)O[C@@H]2C[C@@H](Cl)OCCN2)CC[C@H]1N